Bond dissociation enthalpies (calculated, gas phase, 298.15 K, from a machine-learned potential, ±0.5 kcal/mol):

C#CCC(C)(C)C(F)(F)F:

bond: radicals formed, bond dissociation enthalpy (kcal/mol)
- C-H: [C]#CCC(C)(C)C(F)(F)F + hydrogen atom ([H]), 133.5
- C-F: C#CCC(C)(C)[C](F)F + fluorine atom ([F]), 127.6
- C-C: [C]#C + [CH2]C(C)(C)C(F)(F)F, 126.0
- C-H: C#CCC([CH2])(C)C(F)(F)F + hydrogen atom ([H]), 103.3
- C-C: C#CC[C](C)C + F[C](F)F, 99.2
- C-C: C#CC[C](C)C(F)(F)F + methyl radical ([CH3]), 90.9
- C-H: C#C[CH]C(C)(C)C(F)(F)F + hydrogen atom ([H]), 90.4
- C-C: C#C[CH2] + C[C](C)C(F)(F)F, 77.6

C#CCC(C)(C)C1CC1:

- C-H: [C]#CCC(C)(C)C1CC1 + hydrogen atom ([H]), 133.1
- C-C: [C]#C + [CH2]C(C)(C)C1CC1, 126.7
- C-H: C#CCC(C)(C)C1[CH]C1 + hydrogen atom ([H]), 108.3
- C-H: C#CCC(C)(C)[C]1CC1 + hydrogen atom ([H]), 105.5
- C-H: C#CCC([CH2])(C)C1CC1 + hydrogen atom ([H]), 102.1
- C-C: C#CC[C](C)C + [CH]1CC1, 96.2
- C-H: C#C[CH]C(C)(C)C1CC1 + hydrogen atom ([H]), 90.1
- C-C: C#CC[C](C)C1CC1 + methyl radical ([CH3]), 86.3
- C-C: C#C[CH2] + C[C](C)C1CC1, 74.7

C#CCC(C)(C)O:

- C-H: [C]#CCC(C)(C)O + hydrogen atom ([H]), 133.1
- C-C: [C]#C + [CH2]C(C)(C)O, 127.4
- O-H: C#CCC(C)(C)[O] + hydrogen atom ([H]), 107.6
- C-H: C#CCC([CH2])(C)O + hydrogen atom ([H]), 102.9
- C-O: C#CC[C](C)C + hydroxyl radical ([OH]), 98.1
- C-H: C#C[CH]C(C)(C)O + hydrogen atom ([H]), 91.1
- C-C: C#CC[C](C)O + methyl radical ([CH3]), 87.0
- C-C: C#C[CH2] + C[C](C)O, 76.4

C#CCC(C)(C)OC:

- C-H: [C]#CCC(C)(C)OC + hydrogen atom ([H]), 133.2
- C-C: [C]#C + [CH2]C(C)(C)OC, 126.1
- C-H: C#CCC([CH2])(C)OC + hydrogen atom ([H]), 102.4
- C-H: C#CCC(C)(C)O[CH2] + hydrogen atom ([H]), 95.5
- C-H: C#C[CH]C(C)(C)OC + hydrogen atom ([H]), 89.5
- C-C: C#CC[C](C)OC + methyl radical ([CH3]), 86.7
- C-O: C#CC[C](C)C + methoxy radical (C[O]), 86.2
- C-O: C#CCC(C)(C)[O] + methyl radical ([CH3]), 82.8
- C-C: C#C[CH2] + CO[C](C)C, 74.8

C#CCC(C)(C)[N+](=O)[O-]:

- C-H: [C]#CCC(C)(C)[N+](=O)[O-] + hydrogen atom ([H]), 133.6
- C-C: [C]#C + [CH2]C(C)(C)[N+](=O)[O-], 125.8
- C-H: C#CCC([CH2])(C)[N+](=O)[O-] + hydrogen atom ([H]), 103.3
- C-H: C#C[CH]C(C)(C)[N+](=O)[O-] + hydrogen atom ([H]), 90.5
- C-C: C#CC[C](C)[N+](=O)[O-] + methyl radical ([CH3]), 85.8
- C-C: C#C[CH2] + C[C](C)[N+](=O)[O-], 72.3
- C-N: C#CC[C](C)C + O=[N+][O-], 62.0

C#CCC(C)(C)c1ccccc1:

- C-H: [C]#CCC(C)(C)c1ccccc1 + hydrogen atom ([H]), 133.1
- C-C: [C]#C + [CH2]C(C)(C)c1ccccc1, 126.0
- C-H: C#CCC(C)(C)c1cc[c]cc1 + hydrogen atom ([H]), 113.0
- C-H: C#CCC(C)(C)c1c[c]ccc1 + hydrogen atom ([H]), 112.4
- C-H: C#CCC(C)(C)c1[c]cccc1 + hydrogen atom ([H]), 111.1
- C-H: C#CCC([CH2])(C)c1ccccc1 + hydrogen atom ([H]), 102.1
- C-C: C#CC[C](C)C + phenyl radical ([c]1ccccc1), 99.1
- C-H: C#C[CH]C(C)(C)c1ccccc1 + hydrogen atom ([H]), 89.2
- C-C: C#CC[C](C)c1ccccc1 + methyl radical ([CH3]), 77.5
- C-C: C#C[CH2] + C[C](C)c1ccccc1, 65.1

C=CC(C)(C)CBr:

- C-H: [CH]=CC(C)(C)CBr + hydrogen atom ([H]), 110.8
- C-H: C=[C]C(C)(C)CBr + hydrogen atom ([H]), 108.0
- C-H: [CH2]C(C)(C=C)CBr + hydrogen atom ([H]), 102.7
- C-H: C=CC(C)(C)[CH]Br + hydrogen atom ([H]), 99.5
- C-C: vinyl radical ([CH]=C) + C[C](C)CBr, 92.8
- C-C: C=C[C](C)C + [CH2]Br, 73.2
- C-C: C=C[C](C)CBr + methyl radical ([CH3]), 72.0
- C-Br: [CH2]C(C)(C)C=C + bromine atom ([Br]), 72.0

C=CC(C)(C)CC#N:

- C-C: [CH2]C(C)(C)C=C + [C]#N, 122.4
- C-H: [CH]=CC(C)(C)CC#N + hydrogen atom ([H]), 110.7
- C-H: C=[C]C(C)(C)CC#N + hydrogen atom ([H]), 108.0
- C-H: [CH2]C(C)(C=C)CC#N + hydrogen atom ([H]), 103.1
- C-C: vinyl radical ([CH]=C) + C[C](C)CC#N, 98.4
- C-H: C=CC(C)(C)[CH]C#N + hydrogen atom ([H]), 93.9
- C-C: C=C[C](C)CC#N + methyl radical ([CH3]), 74.9
- C-C: C=C[C](C)C + [CH2]C#N, 67.2